Enthalpies of isomers (computed, isolated molecules, 298.15 K):

**C18H28N4O (±4 kJ/mol)**

| isomer | enthalpy above the lowest of these (kJ/mol) |
| --- | --- |
| CNCN(c1cc2nocc2c(CN)c1C(C)C)C1CCCC1 | 338 |
| O=C(N[C@H]1CCCN1)[C@H]1CCC[C@H]2CCCc3nc[nH]c3C[C@@H]21 | 0 |
| CN(C)[C@]1(C(C)(C)C)COC[C@@H](CNc2ccncc2C#N)C1 | 230 |

**C5H8O3 (±1.5 kJ/mol)**

| isomer | enthalpy above the lowest of these (kJ/mol) |
| --- | --- |
| C=CC[C@H]1OCOO1 | 398 |
| C[C@H](C=O)CC(=O)O | 0 |
| CC(=O)O[C@H]1CCO1 | 108 |
| CC[C@H](C=O)C(=O)O | 13 |
| C[C@H]1COC(=O)[C@@H]1O | 23 |

**C19H18N4O (±1.4 kJ/mol)**

| isomer | enthalpy above the lowest of these (kJ/mol) |
| --- | --- |
| NC(=O)c1cccc(/C=C\c2ncc(CCc3ccccn3)[nH]2)c1 | 0 |
| NC(=O)c1cccc(/C=C/c2ncc(CCc3ccccn3)[nH]2)c1 | 6 |

**C4H2F4 (±1.5 kJ/mol)**

| isomer | enthalpy above the lowest of these (kJ/mol) |
| --- | --- |
| F[C@H]1C=C1C(F)(F)F | 0 |
| FC1=C[C@H]1C(F)(F)F | 22 |

**C10H8F4 (±1 kJ/mol)**

| isomer | enthalpy above the lowest of these (kJ/mol) |
| --- | --- |
| F[C@H]1C[C@H]1c1ccc(C(F)(F)F)cc1 | 6 |
| F[C@H]1C[C@@H]1c1ccc(C(F)(F)F)cc1 | 0 |

**C12H17ClO2 (±3 kJ/mol)**

| isomer | enthalpy above the lowest of these (kJ/mol) |
| --- | --- |
| COC(CCCl)(OC)c1ccc(C)cc1 | 64 |
| CCC(Cc1ccc(Cl)cc1)(OC)OC | 69 |
| CC(C)[C@H](O)[C@H](O)Cc1ccc(Cl)cc1 | 0 |
| CC(C)C[C@H](O)[C@@H](O)c1ccc(Cl)cc1 | 3 |

**C8H10FN3O (±2 kJ/mol)**

| isomer | enthalpy above the lowest of these (kJ/mol) |
| --- | --- |
| CC(C)/C(=N/O)c1nccnc1F | 251 |
| Nc1ccc(NC(=O)NCF)cc1 | 0 |
| CNc1cnc2c(n1)CCO[C@H]2F | 99 |
| CC(=O)Nc1cc(F)nc(CN)c1 | 20 |
| C[C@]1(F)N[C@@H]1NC(=O)c1ccc[nH]1 | 127 |
| N[C@H](C(=O)NCF)c1ccncc1 | 56 |

**C8H14NO2P (±0.9 kJ/mol)**

| isomer | enthalpy above the lowest of these (kJ/mol) |
| --- | --- |
| CP(C)/C=N/OC(=O)CC1CC1 | 0 |
| CP(C)/C=N\OC(=O)CC1CC1 | 1 |